Distorted molecules: calculated positions (Å) and forces (eV/Å, ±0.009); atoms in the order of the SMILES, hydrogens last

## O=CC[C@@H](Cc1ccc(Cl)cc1)[C@@H]1CO1

Energy above the relaxed shape: 6.169 eV

atom x y z Fx Fy Fz
O1 -0.233 -2.943 1.996 -3.372 1.910 2.843
C2 0.658 -3.219 1.333 4.743 -6.262 -3.751
C3 1.126 -2.670 0.009 -5.154 -0.983 -0.149
C4 0.417 -1.441 -0.308 2.376 4.401 2.367
C5 0.938 -0.273 0.769 1.009 3.327 -7.216
C6 0.191 1.054 0.712 -0.616 -2.602 0.039
C7 -1.039 0.993 1.299 -4.662 0.441 1.898
C8 -1.954 2.098 1.289 2.829 1.707 -1.197
C9 -1.435 3.281 0.581 -5.007 -1.373 2.575
Cl10 -2.537 4.746 0.577 1.331 -1.364 -0.099
C11 -0.298 3.220 -0.091 2.311 5.003 -2.066
C12 0.546 2.166 -0.006 -2.470 -1.423 1.866
C13 0.678 -0.917 -1.643 -21.373 -5.037 3.632
C14 -0.505 -0.395 -2.376 1.114 2.353 -1.623
O15 -0.284 -1.790 -2.566 1.722 1.951 -0.273
H16 1.258 -4.418 1.441 -1.154 2.858 0.384
H17 0.869 -3.331 -0.841 -0.091 -0.631 0.851
H18 2.096 -2.637 0.002 5.658 0.531 0.093
H19 -0.588 -1.541 -0.054 -1.828 -0.158 -0.136
H20 1.952 0.127 0.531 -0.015 -1.342 0.024
H21 0.925 -0.684 1.635 -0.119 -2.345 5.779
H22 -1.496 0.070 1.811 1.362 1.229 -0.790
H23 -2.860 2.232 1.865 -0.002 -0.559 -0.186
H24 0.070 4.240 -0.565 -0.757 -2.393 0.659
H25 1.411 2.171 -0.467 4.223 0.213 -2.268
H26 1.462 -0.729 -1.835 18.246 3.873 -5.519
H27 -1.409 -0.107 -1.845 0.091 -0.274 0.163
H28 -0.305 0.494 -3.275 -0.396 -3.052 2.100

## CC/C=C\C=C/P(C)C

Energy above the relaxed shape: 0.488 eV

atom x y z Fx Fy Fz
C1 1.621 -2.365 3.166 3.507 0.712 -0.505
C2 2.112 -1.406 2.014 0.994 -0.730 1.000
C3 1.325 -0.165 1.949 0.165 0.501 2.186
C4 0.535 0.265 0.981 -0.565 0.526 -0.826
C5 0.361 -0.344 -0.297 -0.011 -1.558 -2.307
C6 -0.420 0.106 -1.338 0.760 0.305 2.054
P7 -1.396 1.625 -1.263 -0.167 0.264 -0.484
C8 -0.806 2.419 -2.858 0.131 -3.006 0.452
C9 -2.993 0.921 -1.872 1.414 0.513 -2.032
H10 2.299 -3.254 3.190 -0.670 0.613 -0.048
H11 0.651 -2.659 2.995 -2.230 -0.651 -0.204
H12 1.744 -1.862 4.122 -0.284 0.011 0.083
H13 2.044 -1.930 1.080 0.174 -0.323 -0.405
H14 3.200 -1.168 2.205 -1.064 -0.217 -0.243
H15 1.321 0.415 2.899 0.045 -0.295 -0.746
H16 -0.039 1.160 1.091 -0.150 0.522 0.403
H17 0.922 -1.302 -0.498 -0.613 1.045 0.265
H18 -0.483 -0.446 -2.242 0.126 -0.621 -0.689
H19 -1.457 3.198 -3.064 -1.000 1.683 -0.514
H20 0.199 2.728 -2.677 0.630 0.439 -0.155
H21 -0.846 1.659 -3.683 0.127 0.712 0.610
H22 -2.850 0.312 -2.793 0.007 0.250 0.607
H23 -3.412 0.343 -1.127 -0.922 -1.280 1.535
H24 -3.672 1.707 -2.131 -0.404 0.588 -0.036